Calculated conformers (gas phase, atoms numbered as in the SMILES, hydrogens last, ±0.1 kcal/mol):

**C[C@H]1N[C@@H]2CN[C@H](S(=O)(=O)N[C@H]3CCNC3)C[C@H]2[C@H]1B(O)O**

conformer	shape	energy above the lowest (kcal/mol)
1	N6-C7-S8-O9 50°; C7-S8-N11-C12 -66°; S8-N11-C12-C13 167°; C18-C19-B20-O21 36°; C19-B20-O21-H46 178°; N3 on C4 equatorial; S8 on C7 axial; C19 on C18 equatorial	0.00
2	N6-C7-S8-O9 -179°; C7-S8-N11-C12 124°; S8-N11-C12-C13 -61°; C18-C19-B20-O21 40°; C19-B20-O21-H46 179°; N3 on C4 equatorial; S8 on C7 axial; C19 on C18 equatorial	0.24
3	N6-C7-S8-O9 71°; C7-S8-N11-C12 113°; S8-N11-C12-C13 71°; C18-C19-B20-O21 50°; C19-B20-O21-H46 179°	6.67

**C[P@](CCCO)[C@@H]1CC[C@@H](S(=O)(=O)Nc2ccco2)NC1**

conformer	shape	energy above the lowest (kcal/mol)
1	C1-P2-C3-C4 74°; P2-C3-C4-C5 178°; C3-C4-C5-O6 -178°; C4-C5-O6-H31 -62°; C1-P2-C7-C8 -65°; P2 on C7 equatorial; S11 on C10 equatorial	0.00
2	C1-P2-C3-C4 -172°; P2-C3-C4-C5 177°; C3-C4-C5-O6 -65°; C4-C5-O6-H31 178°; C1-P2-C7-C8 57°; P2 on C7 equatorial; S11 on C10 equatorial	0.35
3	C1-P2-C3-C4 77°; P2-C3-C4-C5 68°; C3-C4-C5-O6 178°; C4-C5-O6-H31 177°; C1-P2-C7-C8 45°; P2 on C7 equatorial; S11 on C10 equatorial	0.79
4	C1-P2-C3-C4 -173°; P2-C3-C4-C5 -60°; C3-C4-C5-O6 75°; C4-C5-O6-H31 -69°; C1-P2-C7-C8 59°	1.67
5	C1-P2-C3-C4 75°; P2-C3-C4-C5 177°; C3-C4-C5-O6 177°; C4-C5-O6-H31 63°; C1-P2-C7-C8 44°; P2 on C7 equatorial; S11 on C10 equatorial	2.35

**O=C(c1cccnc1)c1cccnc1**

conformer	shape	energy above the lowest (kcal/mol)
1	O1-C2-C3-C4 -27°; O1-C2-C9-C10 -27°	0.00
2	O1-C2-C3-C4 -147°; O1-C2-C9-C10 26°	0.35
3	O1-C2-C3-C4 -148°; O1-C2-C9-C10 -148°	0.92

**C[Si](C)(C)c1cnc(O)cn1**

conformer	shape	energy above the lowest (kcal/mol)
1	C1-Si2-C5-C6 -119°; N7-C8-O9-H22 0°	0.00
2	C1-Si2-C5-C6 -180°; N7-C8-O9-H22 180°	5.47

**CS(=O)(=O)c1nc(/C(=N/O/C=N/O)C(N)=O)nc2c(O)ncnc12**

conformer	shape	energy above the lowest (kcal/mol)
1	C1-S2-C5-N6 5°; N6-C7-C8-N9 144°; C8-N9-O10-C11 180°; N9-O10-C11-N12 -171°; C11-N12-O13-H29 180°; hydrogen bond O20-H···N17 2.18 Å	0.00
2	C1-S2-C5-N6 -126°; N6-C7-C8-N9 -133°; C8-N9-O10-C11 -178°; N9-O10-C11-N12 169°; C11-N12-O13-H29 179°; hydrogen bond O20-H···N17 2.17 Å	0.86
3	C1-S2-C5-N6 4°; N6-C7-C8-N9 142°; C8-N9-O10-C11 -180°; N9-O10-C11-N12 -169°; C11-N12-O13-H29 180°	1.30
4	C1-S2-C5-N6 1°; N6-C7-C8-N9 7°; C8-N9-O10-C11 177°; N9-O10-C11-N12 0°; C11-N12-O13-H29 179°; hydrogen bond O20-H···N17 2.19 Å	2.30

**CS(=O)(=O)c1nc(/C(=N/O/C=N\O)C(N)=O)nc2c(O)ncnc12**

conformer	shape	energy above the lowest (kcal/mol)
1	C1-S2-C5-N6 5°; N6-C7-C8-N9 132°; C8-N9-O10-C11 178°; N9-O10-C11-N12 -172°; C11-N12-O13-H29 180°	0.00
2	C1-S2-C5-N6 -129°; N6-C7-C8-N9 -37°; C8-N9-O10-C11 180°; N9-O10-C11-N12 -171°; C11-N12-O13-H29 180°; hydrogen bond O20-H···N17 2.17 Å	0.08
3	C1-S2-C5-N6 0°; N6-C7-C8-N9 36°; C8-N9-O10-C11 -180°; N9-O10-C11-N12 171°; C11-N12-O13-H29 -180°	0.67
4	C1-S2-C5-N6 179°; N6-C7-C8-N9 -126°; C8-N9-O10-C11 -177°; N9-O10-C11-N12 172°; C11-N12-O13-H29 -179°; hydrogen bond O20-H···N17 2.15 Å	1.58
5	C1-S2-C5-N6 -127°; N6-C7-C8-N9 42°; C8-N9-O10-C11 180°; N9-O10-C11-N12 170°; C11-N12-O13-H29 -180°	2.36